**Computed conformers (isolated molecules, atoms numbered as in the SMILES, hydrogens last, machine-learned potential, ±0.4 kJ/mol)**

O=C(CNNc1ccn[nH]1)c1nc2ccncc2[nH]1:

conformer: shape, relative energy (kJ/mol)
1: O1-C2-C3-N4 121°; C2-C3-N4-N5 -60°; C3-N4-N5-C6 88°; N4-N5-C6-C7 64°; O1-C2-C11-N12 169°, 0.0
2: O1-C2-C3-N4 88°; C2-C3-N4-N5 73°; C3-N4-N5-C6 -92°; N4-N5-C6-C7 160°; O1-C2-C11-N12 168°, 1.1
3: O1-C2-C3-N4 -8°; C2-C3-N4-N5 -77°; C3-N4-N5-C6 141°; N4-N5-C6-C7 134°; O1-C2-C11-N12 -180°; hydrogen bond N10-H···O1 2.18 Å, 9.1
4: O1-C2-C3-N4 -119°; C2-C3-N4-N5 -157°; C3-N4-N5-C6 131°; N4-N5-C6-C7 147°; O1-C2-C11-N12 -178°; hydrogen bond N10-H···N12 2.00 Å, 10.7
5: O1-C2-C3-N4 -3°; C2-C3-N4-N5 -62°; C3-N4-N5-C6 -152°; N4-N5-C6-C7 13°; O1-C2-C11-N12 -176°, 11.2

CSCNC(=O)c1cccc(Br)c1:

1: C1-S2-C3-N4 -65°; S2-C3-N4-C5 103°; C3-N4-C5-O6 7°; N4-C5-C7-C8 -21°, 0.0
2: C1-S2-C3-N4 65°; S2-C3-N4-C5 -106°; C3-N4-C5-O6 -8°; N4-C5-C7-C8 154°, 0.4
3: C1-S2-C3-N4 -67°; S2-C3-N4-C5 106°; C3-N4-C5-O6 8°; N4-C5-C7-C8 28°, 0.9
4: C1-S2-C3-N4 -65°; S2-C3-N4-C5 107°; C3-N4-C5-O6 9°; N4-C5-C7-C8 29°, 0.9

C=C[C@@H](F)C[C@H](C=C)C(N)=O:

1: C1-C2-C3-F4 124°; C2-C3-C5-C6 -177°; C3-C5-C6-C7 -64°; C5-C6-C7-C8 118°; C5-C6-C9-N10 168°, 0.0
2: C1-C2-C3-F4 -1°; C2-C3-C5-C6 -57°; C3-C5-C6-C7 -160°; C5-C6-C7-C8 118°; C5-C6-C9-N10 -153°, 0.7
3: C1-C2-C3-F4 124°; C2-C3-C5-C6 -178°; C3-C5-C6-C7 -65°; C5-C6-C7-C8 114°; C5-C6-C9-N10 -128°, 1.1
4: C1-C2-C3-F4 -6°; C2-C3-C5-C6 166°; C3-C5-C6-C7 63°; C5-C6-C7-C8 123°; C5-C6-C9-N10 160°, 1.3
5: C1-C2-C3-F4 127°; C2-C3-C5-C6 59°; C3-C5-C6-C7 -176°; C5-C6-C7-C8 118°; C5-C6-C9-N10 -165°, 2.2

C=C(C)C(=O)CC:

1: C1-C2-C4-O5 180°; C2-C4-C6-C7 180°, 0.0
2: C1-C2-C4-O5 -180°; C2-C4-C6-C7 83°, 4.4
3: C1-C2-C4-O5 8°; C2-C4-C6-C7 -178°, 8.2
4: C1-C2-C4-O5 14°; C2-C4-C6-C7 81°, 13.3

CN(C)CO[P@@](=O)(O)OP(=O)(O)O:

1: C1-N2-C4-O5 -72°; N2-C4-O5-P6 98°; C4-O5-P6-O7 11°; O5-P6-O8-H22 155°; O5-P6-O9-P10 180°; hydrogen bond O8-H···O11 2.00 Å; hydrogen bond O12-H···O7 1.93 Å, 0.0
2: C1-N2-C4-O5 -66°; N2-C4-O5-P6 175°; C4-O5-P6-O7 -180°; O5-P6-O8-H22 159°; O5-P6-O9-P10 177°; hydrogen bond O8-H···O11 2.02 Å; hydrogen bond O13-H···O7 1.94 Å, 4.5
3: C1-N2-C4-O5 68°; N2-C4-O5-P6 96°; C4-O5-P6-O7 40°; O5-P6-O8-H22 -179°; O5-P6-O9-P10 87°; hydrogen bond O12-H···N2 1.71 Å; hydrogen bond O13-H···O7 1.87 Å, 7.9
4: C1-N2-C4-O5 165°; N2-C4-O5-P6 -72°; C4-O5-P6-O7 -80°; O5-P6-O8-H22 -9°; O5-P6-O9-P10 100°; hydrogen bond O8-H···N2 1.73 Å; hydrogen bond O13-H···O7 1.74 Å, 14.6
5: C1-N2-C4-O5 66°; N2-C4-O5-P6 173°; C4-O5-P6-O7 -45°; O5-P6-O8-H22 67°; O5-P6-O9-P10 -53°; hydrogen bond O8-H···O11 1.88 Å, 16.1

CN(CF)C(=O)C[S@@](C)=O:

1: C1-N2-C3-F4 84°; C1-N2-C5-O6 9°; N2-C5-C7-S8 -85°; C5-C7-S8-C9 -50°, 0.0
2: C1-N2-C3-F4 86°; C1-N2-C5-O6 7°; N2-C5-C7-S8 -88°; C5-C7-S8-C9 -52°, 0.2
3: C1-N2-C3-F4 -84°; C1-N2-C5-O6 -8°; N2-C5-C7-S8 87°; C5-C7-S8-C9 173°, 6.6
4: C1-N2-C3-F4 -86°; C1-N2-C5-O6 -7°; N2-C5-C7-S8 90°; C5-C7-S8-C9 174°, 6.8
5: C1-N2-C3-F4 -80°; C1-N2-C5-O6 -8°; N2-C5-C7-S8 77°; C5-C7-S8-C9 69°, 10.4